Effects of one substituent (calculated, isolated molecules, 298.15 K, machine-learned potential, ±0.6 kcal/mol)

Addition of water to the C≡N bond with O

substituent,molecule,product,reaction enthalpy (kcal/mol)
2-thienyl,CN(C)CC(O)(C#N)c1cccs1,CN(C)CC(O)(C(N)=O)c1cccs1,-24.6
H,CN(C)CC(O)C#N,CN(C)CC(O)C(N)=O,-24.2
4-chlorophenyl,CN(C)CC(O)(C#N)c1ccc(Cl)cc1,CN(C)CC(O)(C(N)=O)c1ccc(Cl)cc1,-24.2
4-fluorophenyl,CN(C)CC(O)(C#N)c1ccc(F)cc1,CN(C)CC(O)(C(N)=O)c1ccc(F)cc1,-24.0
chloromethyl,CN(C)CC(O)(C#N)CCl,CN(C)CC(O)(CCl)C(N)=O,-23.8
methylthio,CSC(O)(C#N)CN(C)C,CSC(O)(CN(C)C)C(N)=O,-23.7
4-methoxyphenyl,COc1ccc(C(O)(C#N)CN(C)C)cc1,COc1ccc(C(O)(CN(C)C)C(N)=O)cc1,-23.4
methoxymethyl,COCC(O)(C#N)CN(C)C,COCC(O)(CN(C)C)C(N)=O,-22.7
4-aminophenyl,CN(C)CC(O)(C#N)c1ccc(N)cc1,CN(C)CC(O)(C(N)=O)c1ccc(N)cc1,-22.6

Bond dissociation enthalpy

substituent,molecule,product,bond dissociation enthalpy (kcal/mol)
dimethylamino,CN(C)c1cncnc1,CN(C)c1[c]ncnc1 + [H],103.9
methoxy,COc1cncnc1,COc1[c]ncnc1 + [H],105.0
acetamido,CC(=O)Nc1cncnc1,CC(=O)Nc1[c]ncnc1 + [H],105.1
isopropyl,CC(C)c1cncnc1,CC(C)c1[c]ncnc1 + [H],105.4
vinyl,C=Cc1cncnc1,C=Cc1[c]ncnc1 + [H],105.4
acetyl,CC(=O)c1cncnc1,CC(=O)c1[c]ncnc1 + [H],105.6
ethyl,CCc1cncnc1,CCc1[c]ncnc1 + [H],106.0
hydroxymethyl,OCc1cncnc1,OCc1[c]ncnc1 + [H],106.1
aminomethyl,NCc1cncnc1,NCc1[c]ncnc1 + [H],106.1
phenyl,c1ccc(-c2cncnc2)cc1,[c]1ncncc1-c1ccccc1 + [H],106.2
mercapto,Sc1cncnc1,Sc1[c]ncnc1 + [H],106.3
benzyl,c1ccc(Cc2cncnc2)cc1,[c]1ncncc1Cc1ccccc1 + [H],106.5
formyl,O=Cc1cncnc1,O=Cc1[c]ncnc1 + [H],106.7
acetoxy,CC(=O)Oc1cncnc1,CC(=O)Oc1[c]ncnc1 + [H],107.2
trifluoromethyl,FC(F)(F)c1cncnc1,FC(F)(F)c1[c]ncnc1 + [H],107.5
fluoro,Fc1cncnc1,Fc1[c]ncnc1 + [H],107.5
ethynyl,C#Cc1cncnc1,C#Cc1[c]ncnc1 + [H],107.6
methoxycarbonyl,COC(=O)c1cncnc1,COC(=O)c1[c]ncnc1 + [H],107.7
bromo,Brc1cncnc1,Brc1[c]ncnc1 + [H],107.9
carboxy,O=C(O)c1cncnc1,O=C(O)c1[c]ncnc1 + [H],108.7

substituent,molecule,product,bond dissociation enthalpy (kcal/mol)
acetamido,CCc1ccc2cccc(NC(C)=O)c2c1,CCc1[c]c2c(NC(C)=O)cccc2cc1 + [H],109.8
mercapto,CCc1ccc2cccc(S)c2c1,CCc1[c]c2c(S)cccc2cc1 + [H],111.2
amino,CCc1ccc2cccc(N)c2c1,CCc1[c]c2c(N)cccc2cc1 + [H],111.3
acetyl,CCc1ccc2cccc(C(C)=O)c2c1,CCc1[c]c2c(C(C)=O)cccc2cc1 + [H],111.3
aminomethyl,CCc1ccc2cccc(CN)c2c1,CCc1[c]c2c(CN)cccc2cc1 + [H],111.4
ethyl,CCc1ccc2cccc(CC)c2c1,CCc1[c]c2c(CC)cccc2cc1 + [H],111.7
hydroxy,CCc1ccc2cccc(O)c2c1,CCc1[c]c2c(O)cccc2cc1 + [H],111.8
phenyl,CCc1ccc2cccc(-c3ccccc3)c2c1,CCc1[c]c2c(-c3ccccc3)cccc2cc1 + [H],111.9
methyl,CCc1ccc2cccc(C)c2c1,CCc1[c]c2c(C)cccc2cc1 + [H],112.1
methoxycarbonyl,CCc1ccc2cccc(C(=O)OC)c2c1,CCc1[c]c2c(C(=O)OC)cccc2cc1 + [H],112.1
carboxy,CCc1ccc2cccc(C(=O)O)c2c1,CCc1[c]c2c(C(=O)O)cccc2cc1 + [H],112.1
nitro,CCc1ccc2cccc([N+](=O)[O-])c2c1,CCc1[c]c2c([N+](=O)[O-])cccc2cc1 + [H],112.2
methylsulfonyl,CCc1ccc2cccc(S(C)(=O)=O)c2c1,CCc1[c]c2c(S(C)(=O)=O)cccc2cc1 + [H],112.4
cyclopropyl,CCc1ccc2cccc(C3CC3)c2c1,CCc1[c]c2c(C3CC3)cccc2cc1 + [H],112.5
bromo,CCc1ccc2cccc(Br)c2c1,CCc1[c]c2c(Br)cccc2cc1 + [H],113.0
H,CCc1ccc2ccccc2c1,CCc1[c]c2ccccc2cc1 + [H],113.0
chloro,CCc1ccc2cccc(Cl)c2c1,CCc1[c]c2c(Cl)cccc2cc1 + [H],113.5
methoxy,CCc1ccc2cccc(OC)c2c1,CCc1[c]c2c(OC)cccc2cc1 + [H],113.7
ethynyl,C#Cc1cccc2ccc(CC)cc12,C#Cc1cccc2ccc(CC)[c]c12 + [H],113.7
fluoro,CCc1ccc2cccc(F)c2c1,CCc1[c]c2c(F)cccc2cc1 + [H],114.1